Conformers (computed, gas phase, atoms numbered as in the SMILES, hydrogens last, machine-learned potential, ±0.1 kcal/mol)

NCc1ccc(CN)[nH]1:

{"conformer": "1", "shape": "H10-N1-C2-C3 -176°; N1-C2-C3-C4 -143°; C5-C6-C7-N8 -143°; C6-C7-N8-H18 -175°", "energy_above_the_lowest_kcal_per_mol": 0.00}
{"conformer": "2", "shape": "H10-N1-C2-C3 -55°; N1-C2-C3-C4 102°; C5-C6-C7-N8 143°; C6-C7-N8-H18 -69°", "energy_above_the_lowest_kcal_per_mol": 1.29}
{"conformer": "3", "shape": "H10-N1-C2-C3 54°; N1-C2-C3-C4 -100°; C5-C6-C7-N8 145°; C6-C7-N8-H18 -69°", "energy_above_the_lowest_kcal_per_mol": 1.33}
{"conformer": "4", "shape": "H10-N1-C2-C3 173°; N1-C2-C3-C4 143°; C5-C6-C7-N8 -24°; C6-C7-N8-H18 -61°", "energy_above_the_lowest_kcal_per_mol": 2.28}
{"conformer": "5", "shape": "H10-N1-C2-C3 63°; N1-C2-C3-C4 24°; C5-C6-C7-N8 145°; C6-C7-N8-H18 -69°", "energy_above_the_lowest_kcal_per_mol": 2.29}

CO[C@@H]1C=CCC[C@@H]1N:

{"conformer": "1", "shape": "C1-O2-C3-C4 -70°; C7-C8-N9-H21 -66°", "energy_above_the_lowest_kcal_per_mol": 0.00}
{"conformer": "2", "shape": "C1-O2-C3-C4 -166°; C7-C8-N9-H21 -65°", "energy_above_the_lowest_kcal_per_mol": 0.09}
{"conformer": "3", "shape": "C1-O2-C3-C4 -65°; C7-C8-N9-H21 173°", "energy_above_the_lowest_kcal_per_mol": 0.17}
{"conformer": "4", "shape": "C1-O2-C3-C4 -165°; C7-C8-N9-H21 80°", "energy_above_the_lowest_kcal_per_mol": 0.77}
{"conformer": "5", "shape": "C1-O2-C3-C4 57°; C7-C8-N9-H21 -77°", "energy_above_the_lowest_kcal_per_mol": 2.96}

CO[C@@H]1C=CCC[C@H]1N:

{"conformer": "1", "shape": "C1-O2-C3-C4 -81°; C7-C8-N9-H21 -64°", "energy_above_the_lowest_kcal_per_mol": 0.00}
{"conformer": "2", "shape": "C1-O2-C3-C4 62°; C7-C8-N9-H21 170°", "energy_above_the_lowest_kcal_per_mol": 0.91}
{"conformer": "3", "shape": "C1-O2-C3-C4 -154°; C7-C8-N9-H21 -173°", "energy_above_the_lowest_kcal_per_mol": 1.91}
{"conformer": "4", "shape": "C1-O2-C3-C4 -149°; C7-C8-N9-H21 53°", "energy_above_the_lowest_kcal_per_mol": 2.50}
{"conformer": "5", "shape": "C1-O2-C3-C4 -151°; C7-C8-N9-H21 -58°", "energy_above_the_lowest_kcal_per_mol": 2.53}

O=C(Nc1ccccn1)c1ccc2[nH]cnc2c1:

{"conformer": "1", "shape": "O1-C2-N3-C4 2°; C2-N3-C4-C5 6°; O1-C2-C10-C11 22°", "energy_above_the_lowest_kcal_per_mol": 0.00}
{"conformer": "2", "shape": "O1-C2-N3-C4 1°; C2-N3-C4-C5 7°; O1-C2-C10-C11 -156°", "energy_above_the_lowest_kcal_per_mol": 0.64}
{"conformer": "3", "shape": "O1-C2-N3-C4 155°; C2-N3-C4-C5 -17°; O1-C2-C10-C11 -36°", "energy_above_the_lowest_kcal_per_mol": 5.60}
{"conformer": "4", "shape": "O1-C2-N3-C4 155°; C2-N3-C4-C5 -16°; O1-C2-C10-C11 137°", "energy_above_the_lowest_kcal_per_mol": 5.85}